## Vibrations, computed (isolated molecules, harmonic)

### COC(=O)c1cccc(NCCN)c1, C10H14N2O2

Frequencies (harmonic, cm-1): 37, 54, 66, 98, 111, 160, 163, 193, 206, 241, 262, 276, 333, 354, 427, 439, 455, 516, 556, 603, 664, 692, 696, 768, 811, 820, 834, 897, 909, 916, 933, 963, 989, 1011, 1019, 1045, 1101, 1112, 1136, 1169, 1185, 1186, 1198, 1224, 1273, 1292, 1311, 1329, 1338, 1368, 1394, 1429, 1470, 1484, 1496, 1508, 1509, 1512, 1522, 1546, 1636, 1659, 1661, 1773, 2958, 3015, 3064, 3068, 3092, 3145, 3171, 3176, 3195, 3218, 3230, 3509, 3560, 3599
Zero-point energy: 147.7 kcal/mol
Entropy at 298.15 K (vibrations below 60 cm^-1 counted as 60): 494.6 J/(mol K)
Rotational constants (GHz): 1.435, 0.309, 0.260

### COC(=O)c1cccc(NCCO)c1, C10H13NO3

Frequencies (harmonic, cm-1): 38, 55, 59, 100, 111, 148, 162, 182, 209, 251, 291, 348, 360, 390, 437, 440, 482, 519, 532, 563, 643, 678, 696, 767, 801, 820, 872, 896, 903, 919, 932, 991, 1011, 1035, 1073, 1105, 1121, 1134, 1154, 1186, 1187, 1217, 1225, 1275, 1287, 1318, 1331, 1366, 1389, 1394, 1434, 1465, 1482, 1492, 1496, 1508, 1512, 1516, 1545, 1639, 1660, 1775, 3020, 3029, 3066, 3101, 3112, 3148, 3169, 3180, 3198, 3226, 3230, 3621, 3798
Zero-point energy: 139.8 kcal/mol
Entropy at 298.15 K (vibrations below 60 cm^-1 counted as 60): 491.8 J/(mol K)
Rotational constants (GHz): 1.136, 0.370, 0.294

### COC(=O)c1cccc(NCNC(C)=O)c1, C11H14N2O3

Frequencies (harmonic, cm-1): 25, 27, 39, 49, 67, 107, 113, 127, 162, 192, 207, 235, 302, 344, 354, 372, 418, 430, 440, 477, 521, 533, 584, 615, 656, 682, 695, 723, 770, 800, 823, 866, 891, 922, 928, 995, 1004, 1011, 1018, 1061, 1075, 1085, 1100, 1133, 1162, 1185, 1186, 1223, 1268, 1279, 1293, 1334, 1341, 1364, 1405, 1417, 1466, 1479, 1480, 1493, 1495, 1498, 1509, 1515, 1543, 1552, 1642, 1656, 1742, 1780, 3058, 3065, 3095, 3140, 3147, 3148, 3156, 3174, 3176, 3199, 3220, 3222, 3585, 3653
Zero-point energy: 153.4 kcal/mol
Entropy at 298.15 K (vibrations below 60 cm^-1 counted as 60): 540.6 J/(mol K)
Rotational constants (GHz): 0.782, 0.301, 0.250

### COC(=O)c1cccc(NCS(C)(=O)=O)c1, C10H13NO4S

Frequencies (harmonic, cm-1): 18, 32, 43, 60, 106, 122, 158, 173, 196, 204, 214, 231, 299, 301, 334, 354, 372, 432, 449, 457, 508, 514, 535, 584, 672, 684, 699, 708, 770, 774, 812, 823, 901, 906, 924, 948, 972, 997, 998, 1012, 1017, 1105, 1137, 1150, 1168, 1186, 1186, 1224, 1228, 1267, 1309, 1332, 1345, 1348, 1355, 1374, 1446, 1455, 1459, 1463, 1480, 1496, 1508, 1528, 1559, 1644, 1656, 1782, 3058, 3068, 3077, 3151, 3154, 3165, 3175, 3182, 3187, 3199, 3203, 3222, 3561
Zero-point energy: 142.8 kcal/mol
Entropy at 298.15 K (vibrations below 60 cm^-1 counted as 60): 534.6 J/(mol K)
Rotational constants (GHz): 0.905, 0.239, 0.211